## Electron affinities of radicals (computed, isolated molecules, 298.15 K, ±0.03 eV)

radical	anion	electron affinity (eV)
COCNC(=O)c1cccc([NH])c1	COCNC(=O)c1cccc([NH-])c1	2.000
CC(=O)N[CH]C(=O)Nc1cccc([N+](=O)[O-])c1	CC(=O)N[CH-]C(=O)Nc1cccc([N+](=O)[O-])c1	2.096
NCNS(=O)(=O)[CH]Cc1ccccc1	NCNS(=O)(=O)[CH-]Cc1ccccc1	2.168
N#C[C]1CC1c1cccs1	N#C[C-]1CC1c1cccs1	2.178
[CH2]C(=O)NCC(=O)Nc1cccc([N+](=O)[O-])c1	[CH2-]C(=O)NCC(=O)Nc1cccc([N+](=O)[O-])c1	2.539
[CH2]C(=O)Oc1csc(S(C)(=O)=O)n1	[CH2-]C(=O)Oc1csc(S(C)(=O)=O)n1	2.640
[CH2]S(=O)(=O)c1nc(OC(C)=O)cs1	[CH2-]S(=O)(=O)c1nc(OC(C)=O)cs1	2.855
C=Cc1ccnc(C([NH])=O)n1	C=Cc1ccnc(C([NH-])=O)n1	2.893
COC[N]C(=O)c1cccc(N)c1	COC[N-]C(=O)c1cccc(N)c1	3.043
NC[N]S(=O)(=O)CCc1ccccc1	NC[N-]S(=O)(=O)CCc1ccccc1	3.157
CP(C)N(C1=C[N]N=C1)S(=O)(=O)c1nnc[nH]1	CP(C)N(c1cn[n-]c1)S(=O)(=O)c1nnc[nH]1	3.671
CC(=O)[N]CC(=O)Nc1cccc([N+](=O)[O-])c1	CC(=O)[N-]CC(=O)Nc1cccc([N+](=O)[O-])c1	3.768
CC(=O)NCC(=O)[N]c1cccc([N+](=O)[O-])c1	CC(=O)NCC(=O)[N-]c1cccc([N+](=O)[O-])c1	3.786
CP(C)N(c1cn[nH]c1)S(=O)(=O)C1=NN=C[N]1	CP(C)N(c1cn[nH]c1)S(=O)(=O)c1nnc[n-]1	4.458